Computed heats of reaction (isolated molecules, 298.15 K, machine-learned potential, ±0.6 kcal/mol):

{"reaction": "NC(=O)C1CCN(S)C1 + water, O = ammonia, N + O=C(O)C1CCN(S)C1", "type": "hydrolysis of the C(=O)-N bond", "reaction_enthalpy_kcal_per_mol": 2.2, "delta_g_kcal_per_mol": 2.0}
{"reaction": "NC(=O)C1CCN(S)C1 + methane, C = CC1CCN(S)C1 + formamide, NC=O", "type": "exchange of groups with methane", "reaction_enthalpy_kcal_per_mol": 9.5, "delta_g_kcal_per_mol": 6.8}